**Conformers (computed, isolated molecules, atoms numbered as in the SMILES, hydrogens last, ±0.004 eV)**

C#CCCOS(=O)(=O)OC:

conformer: shape | ΔE (eV)
1: C2-C3-C4-O5 -66°; C3-C4-O5-S6 166°; C4-O5-S6-O7 173°; O5-S6-O9-C10 -69° | 0.000
2: C2-C3-C4-O5 176°; C3-C4-O5-S6 95°; C4-O5-S6-O7 -39°; O5-S6-O9-C10 71° | 0.018
3: C2-C3-C4-O5 180°; C3-C4-O5-S6 -176°; C4-O5-S6-O7 -173°; O5-S6-O9-C10 73° | 0.027
4: C2-C3-C4-O5 -173°; C3-C4-O5-S6 -74°; C4-O5-S6-O7 -26°; O5-S6-O9-C10 72° | 0.042
5: C2-C3-C4-O5 -175°; C3-C4-O5-S6 -94°; C4-O5-S6-O7 38°; O5-S6-O9-C10 176° | 0.076

O=C(O)[C@H](NS)C(F)F:

1: O1-C2-O3-H10 -179°; O1-C2-C4-N5 167°; C2-C4-N5-S6 142°; C4-N5-S6-H13 64°; C2-C4-C7-F8 -170° | 0.000
2: O1-C2-O3-H10 0°; O1-C2-C4-N5 -172°; C2-C4-N5-S6 151°; C4-N5-S6-H13 68°; C2-C4-C7-F8 70° | 0.077
3: O1-C2-O3-H10 2°; O1-C2-C4-N5 -124°; C2-C4-N5-S6 53°; C4-N5-S6-H13 60°; C2-C4-C7-F8 -60° | 0.104
4: O1-C2-O3-H10 -1°; O1-C2-C4-N5 -51°; C2-C4-N5-S6 -55°; C4-N5-S6-H13 67°; C2-C4-C7-F8 -64° | 0.133
5: O1-C2-O3-H10 -178°; O1-C2-C4-N5 157°; C2-C4-N5-S6 -66°; C4-N5-S6-H13 -64°; C2-C4-C7-F8 66° | 0.135

CC(=O)OC/C=C/c1cccc(OC(C)=O)c1:

1: C1-C2-O4-C5 179°; C2-O4-C5-C6 -78°; O4-C5-C6-C7 -114°; C6-C7-C8-C9 -174°; C11-C12-O13-C14 -64° | 0.000
2: C1-C2-O4-C5 179°; C2-O4-C5-C6 -77°; O4-C5-C6-C7 -114°; C6-C7-C8-C9 -2°; C11-C12-O13-C14 -126° | 0.005
3: C1-C2-O4-C5 -180°; C2-O4-C5-C6 -78°; O4-C5-C6-C7 -114°; C6-C7-C8-C9 12°; C11-C12-O13-C14 -59° | 0.007
4: C1-C2-O4-C5 -179°; C2-O4-C5-C6 -179°; O4-C5-C6-C7 0°; C6-C7-C8-C9 158°; C11-C12-O13-C14 -130° | 0.023
5: C1-C2-O4-C5 179°; C2-O4-C5-C6 -177°; O4-C5-C6-C7 -125°; C6-C7-C8-C9 -5°; C11-C12-O13-C14 122° | 0.025